Proton affinities (computed, isolated molecules, 298.15 K, from a machine-learned potential, ±2 kJ/mol):

OCCC1CSCO1

ion formed: atom | proton affinity (kJ/mol)
OCCC1CSC[OH+]1: O | 866.6
OCCC1C[SH+]CO1: S | 857.5
[OH2+]CCC1CSCO1: O | 850.5

Cc1ccc(COCOC(F)(F)F)cc1

Cc1ccc(C[OH+]COC(F)(F)F)cc1: O | 802.4

NC(=O)CC=CCc1ccccc1

NC(=[OH+])CC=CCc1ccccc1: O | 904.3